**Bond dissociation enthalpies (calculated, isolated molecules, 298.15 K, ±0.5 kcal/mol)**

CC(C=O)CC=O

| bond | radicals formed | bond dissociation enthalpy (kcal/mol) |
| --- | --- | --- |
| C-H | [CH2]C(C=O)CC=O + [H] | 101.5 |
| C-H | CC([CH]C=O)C=O + [H] | 91.4 |
| C-H | CC([C]=O)CC=O + [H] | 90.0 |
| C-H | CC(C=O)C[C]=O + [H] | 89.9 |
| C-H | C[C](C=O)CC=O + [H] | 87.4 |
| C-C | [CH2]C(C)C=O + [CH]=O | 84.4 |
| C-C | C[CH]CC=O + [CH]=O | 82.6 |
| C-C | [CH3] + O=C[CH]CC=O | 80.9 |
| C-C | C[CH]C=O + [CH2]C=O | 72.6 |

CCc1cocc1C(=O)OC

| bond | radicals formed | bond dissociation enthalpy (kcal/mol) |
| --- | --- | --- |
| C-H | CCc1[c]occ1C(=O)OC + [H] | 120.5 |
| C-H | CCc1co[c]c1C(=O)OC + [H] | 120.2 |
| C-C | CCc1[c]coc1 + CO[C]=O | 115.4 |
| C-C | [CH2]C + COC(=O)c1[c]coc1 | 111.5 |
| C-H | [CH2]Cc1cocc1C(=O)OC + [H] | 102.0 |
| C-O | CCc1cocc1[C]=O + C[O] | 99.9 |
| C-H | [CH2]OC(=O)c1cocc1CC + [H] | 99.1 |
| C-H | C[CH]c1cocc1C(=O)OC + [H] | 88.7 |
| C-O | CCc1cocc1C([O])=O + [CH3] | 88.3 |
| C-C | [CH3] + [CH2]c1cocc1C(=O)OC | 79.1 |

CC(=O)Nc1cncc(OC(C)=O)c1

| bond | radicals formed | bond dissociation enthalpy (kcal/mol) |
| --- | --- | --- |
| C-H | CC(=O)Nc1[c]c(OC(C)=O)cnc1 + [H] | 113.8 |
| C-N | CC([NH])=O + CC(=O)Oc1c[c]cnc1 | 110.1 |
| C-H | CC(=O)Nc1cn[c]c(OC(C)=O)c1 + [H] | 109.1 |
| C-H | CC(=O)Nc1[c]ncc(OC(C)=O)c1 + [H] | 106.7 |
| C-O | CC(=O)Nc1c[c]cnc1 + CC([O])=O | 99.3 |
| C-H | [CH2]C(=O)Oc1cncc(NC(C)=O)c1 + [H] | 98.6 |
| C-H | [CH2]C(=O)Nc1cncc(OC(C)=O)c1 + [H] | 98.0 |
| N-H | CC(=O)[N]c1cncc(OC(C)=O)c1 + [H] | 97.3 |
| C-C | CC(=O)Nc1cncc(O[C]=O)c1 + [CH3] | 93.6 |
| C-C | [CH3] + CC(=O)Oc1cncc(N[C]=O)c1 | 88.7 |
| C-N | C[C]=O + CC(=O)Oc1cncc([NH])c1 | 83.6 |
| C-O | CC(=O)Nc1cncc([O])c1 + C[C]=O | 76.9 |

COC(=O)c1cocc1N

| bond | radicals formed | bond dissociation enthalpy (kcal/mol) |
| --- | --- | --- |
| C-H | COC(=O)c1[c]occ1N + [H] | 120.0 |
| C-C | CO[C]=O + Nc1[c]coc1 | 118.0 |
| C-H | COC(=O)c1co[c]c1N + [H] | 117.6 |
| C-N | COC(=O)c1[c]coc1 + [NH2] | 111.1 |
| C-O | C[O] + Nc1cocc1[C]=O | 100.7 |
| C-H | [CH2]OC(=O)c1cocc1N + [H] | 99.3 |
| C-O | [CH3] + Nc1cocc1C([O])=O | 89.8 |
| N-H | COC(=O)c1cocc1[NH] + [H] | 89.5 |

CP(C)C1=CC1

| bond | radicals formed | bond dissociation enthalpy (kcal/mol) |
| --- | --- | --- |
| C-H | CP(C)C1=[C]C1 + [H] | 108.4 |
| C-H | CP(C)C1=C[CH]1 + [H] | 99.2 |
| C-H | [CH2]P(C)C1=CC1 + [H] | 98.1 |
| C-P | C[P]C + [C]1=CC1 | 86.9 |
| C-P | [CH3] + C[P]C1=CC1 | 69.3 |

O=[N+]([O-])C1=CC(Cc2ccccc2)C1

| bond | radicals formed | bond dissociation enthalpy (kcal/mol) |
| --- | --- | --- |
| C-H | O=[N+]([O-])C1=[C]C(Cc2ccccc2)C1 + [H] | 115.3 |
| C-H | O=[N+]([O-])C1=CC(Cc2cc[c]cc2)C1 + [H] | 113.1 |
| C-H | O=[N+]([O-])C1=CC(Cc2c[c]ccc2)C1 + [H] | 112.7 |
| C-H | O=[N+]([O-])C1=CC(Cc2[c]cccc2)C1 + [H] | 112.6 |
| C-C | [CH2]C1C=C([N+](=O)[O-])C1 + [c]1ccccc1 | 103.1 |
| C-H | O=[N+]([O-])C1=CC(Cc2ccccc2)[CH]1 + [H] | 93.5 |
| C-H | O=[N+]([O-])C1=CC([CH]c2ccccc2)C1 + [H] | 88.9 |
| C-H | O=[N+]([O-])C1=C[C](Cc2ccccc2)C1 + [H] | 86.3 |
| C-N | O=[N+][O-] + [C]1=CC(Cc2ccccc2)C1 | 73.1 |
| C-C | O=[N+]([O-])C1=C[CH]C1 + [CH2]c1ccccc1 | 67.8 |